**Bond strengths of c1nsc2c1CCCC2 (computed, isolated molecules, 298.15 K, machine-learned potential, ±0.5 kcal/mol)**

bond: radicals formed, bond dissociation enthalpy (kcal/mol)
- C-H: [c]1nsc2c1CCCC2 + [H], 109.9
- C-H: [CH]1CCc2cnsc2C1 + [H], 99.3
- C-H: [CH]1CCc2sncc2C1 + [H], 99.1
- C-H: [CH]1CCCc2sncc21 + [H], 88.1
- C-H: [CH]1CCCc2cnsc21 + [H], 85.6